Electron affinities of radicals, calculated (gas phase, 298.15 K, machine-learned potential, ±0.5 kcal/mol)

| radical | anion | electron affinity (kcal/mol) |
| --- | --- | --- |
| COS(=O)(=O)OCB([O])O | COS(=O)(=O)OCB([O-])O | 83.6 |